Bond dissociation enthalpies (calculated, gas phase, 298.15 K, some bonds left out, ±0.5 kcal/mol)

ONCCOc1cc(O)cc(Cl)n1:

bond	radicals formed	bond dissociation enthalpy (kcal/mol)
C-H	ONCCOc1cc(O)[c]c(Cl)n1 + hydrogen atom, [H]	116.5
C-H	ONCCOc1[c]c(O)cc(Cl)n1 + hydrogen atom, [H]	116.3
C-O	ONCCOc1c[c]cc(Cl)n1 + hydroxyl radical, [OH]	111.5
C-O	[O]CCNO + Oc1c[c]nc(Cl)c1	105.1
C-H	ONC[CH]Oc1cc(O)cc(Cl)n1 + hydrogen atom, [H]	98.4
O-H	[O]c1cc(Cl)nc(OCCNO)c1 + hydrogen atom, [H]	96.5
C-H	ON[CH]COc1cc(O)cc(Cl)n1 + hydrogen atom, [H]	95.7
C-Cl	ONCCOc1cc(O)c[c]n1 + chlorine atom, [Cl]	93.5
C-C	[CH2]NO + [CH2]Oc1cc(O)cc(Cl)n1	85.3
N-H	O[N]CCOc1cc(O)cc(Cl)n1 + hydrogen atom, [H]	82.1
C-O	[CH2]CNO + [O]c1cc(O)cc(Cl)n1	77.2
O-H	[O]NCCOc1cc(O)cc(Cl)n1 + hydrogen atom, [H]	75.6
C-N	[NH]O + [CH2]COc1cc(O)cc(Cl)n1	71.7
N-O	hydroxyl radical, [OH] + [NH]CCOc1cc(O)cc(Cl)n1	64.1

ONCN1CC(F)C(F)C1:

bond	radicals formed	bond dissociation enthalpy (kcal/mol)
C-F	ONCN1C[CH]C(F)C1 + fluorine atom, [F]	111.6
C-H	ONCN1C[C](F)C(F)C1 + hydrogen atom, [H]	100.0
C-H	ONCN1[CH]C(F)C(F)C1 + hydrogen atom, [H]	87.3
N-H	O[N]CN1CC(F)C(F)C1 + hydrogen atom, [H]	82.9
O-H	[O]NCN1CC(F)C(F)C1 + hydrogen atom, [H]	76.2
C-N	[CH2]NO + FC1C[N]CC1F	75.4
C-N	[NH]O + [CH2]N1CC(F)C(F)C1	64.0
N-O	hydroxyl radical, [OH] + [NH]CN1CC(F)C(F)C1	62.8

ONCNc1nnn[nH]1:

bond	radicals formed	bond dissociation enthalpy (kcal/mol)
C-N	[NH]CNO + [c]1nnn[nH]1	115.1
C-H	ON[CH]Nc1nnn[nH]1 + hydrogen atom, [H]	95.2
N-H	ONC[N]c1nnn[nH]1 + hydrogen atom, [H]	94.9
N-H	ONCNC1=NN=N[N]1 + hydrogen atom, [H]	92.9
N-H	O[N]CNc1nnn[nH]1 + hydrogen atom, [H]	85.1
O-H	[O]NCNc1nnn[nH]1 + hydrogen atom, [H]	76.8
C-N	[CH2]NO + [NH]c1nnn[nH]1	76.8
C-N	[NH]O + [CH2]Nc1nnn[nH]1	68.3
N-O	hydroxyl radical, [OH] + [NH]CNc1nnn[nH]1	64.8